# Reaction thermochemistry, calculated (isolated molecules, 298.15 K, machine-learned potential, ±0.7 kcal/mol)

reaction: type | ΔH (kcal/mol) | Gibbs energy of reaction (kcal/mol)
C=CCC(O)C(O)CC(=O)OC + hydrogen chloride, Cl ⇌ COC(=O)CC(O)C(O)CCCCl: addition of hydrogen chloride to the C=C bond | -13.2 | -2.1
c1cnc2conc2c1 + chlorine, ClCl ⇌ Clc1cnc2conc2c1 + hydrogen chloride, Cl: chlorination of the aromatic ring | -28.0 | -27.6
CCOc1ccc(C(C)=O)c(Oc2cnno2)c1 + hydroxylamine, NO ⇌ CCOc1ccc(C(C)=NO)c(Oc2cnno2)c1 + water, O: oxime formation | -11.1 | -9.7